Conformers (computed, isolated molecules, atoms numbered as in the SMILES, hydrogens last, ±0.004 eV)

Cc1cc(C(=O)O)c2ocnc2c1:

{"conformer": "1", "shape": "C3-C4-C5-O6 0°; C4-C5-O7-H18 -180°", "relative_energy_ev": 0.000}
{"conformer": "2", "shape": "C3-C4-C5-O6 0°; C4-C5-O7-H18 0°", "relative_energy_ev": 0.098}
{"conformer": "3", "shape": "C3-C4-C5-O6 150°; C4-C5-O7-H18 -8°", "relative_energy_ev": 0.278}

Cc1cc(C(=O)O)ccc1B(O)O:

{"conformer": "1", "shape": "C3-C4-C5-O6 -1°; C4-C5-O7-H18 180°; C9-C10-B11-O12 179°; C10-B11-O12-H21 180°; C10-B11-O13-H22 180°", "relative_energy_ev": 0.000}
{"conformer": "2", "shape": "C3-C4-C5-O6 0°; C4-C5-O7-H18 180°; C9-C10-B11-O12 -138°; C10-B11-O12-H21 1°; C10-B11-O13-H22 6°", "relative_energy_ev": 0.008}
{"conformer": "3", "shape": "C3-C4-C5-O6 -21°; C4-C5-O7-H18 -6°; C9-C10-B11-O12 -2°; C10-B11-O12-H21 180°; C10-B11-O13-H22 -180°", "relative_energy_ev": 0.238}
{"conformer": "4", "shape": "C3-C4-C5-O6 157°; C4-C5-O7-H18 -6°; C9-C10-B11-O12 -176°; C10-B11-O12-H21 180°; C10-B11-O13-H22 -179°", "relative_energy_ev": 0.245}
{"conformer": "5", "shape": "C3-C4-C5-O6 157°; C4-C5-O7-H18 -7°; C9-C10-B11-O12 -136°; C10-B11-O12-H21 2°; C10-B11-O13-H22 6°", "relative_energy_ev": 0.277}

Cc1cc(C(=O)O)ccc1Cl:

{"conformer": "1", "shape": "C3-C4-C5-O6 0°; C4-C5-O7-H16 180°", "relative_energy_ev": 0.000}
{"conformer": "2", "shape": "C3-C4-C5-O6 180°; C4-C5-O7-H16 180°", "relative_energy_ev": 0.003}